Computed conformers (gas phase, atoms numbered as in the SMILES, hydrogens last, machine-learned potential, ±0.1 kcal/mol):

O=S(=O)(N[C@@]12CCCSC[C@@H]1CCC2)c1cnc[nH]1:

conformer	shape	relative energy (kcal/mol)
1	O1-S2-N4-C5 24°; S2-N4-C5-C6 155°; O1-S2-C15-C16 -168°	0.00
2	O1-S2-N4-C5 41°; S2-N4-C5-C6 57°; O1-S2-C15-C16 170°	0.18
3	O1-S2-N4-C5 154°; S2-N4-C5-C6 64°; O1-S2-C15-C16 -141°	0.92
4	O1-S2-N4-C5 -21°; S2-N4-C5-C6 -60°; O1-S2-C15-C16 172°	1.45
5	O1-S2-N4-C5 -168°; S2-N4-C5-C6 85°; O1-S2-C15-C16 -154°	3.09

CC[C@@H](O)CC(=O)Cc1ccc(C(F)(F)F)cc1:

conformer	shape	relative energy (kcal/mol)
1	C1-C2-C3-O4 62°; C2-C3-O4-H25 -175°; C2-C3-C5-C6 179°; C3-C5-C6-O7 9°; C5-C6-C8-C9 81°; hydrogen bond O4-H···O7 2.09 Å	0.00
2	C1-C2-C3-O4 -61°; C2-C3-O4-H25 -174°; C2-C3-C5-C6 176°; C3-C5-C6-O7 12°; C5-C6-C8-C9 79°; hydrogen bond O4-H···O7 2.10 Å	0.73
3	C1-C2-C3-O4 174°; C2-C3-O4-H25 -171°; C2-C3-C5-C6 -179°; C3-C5-C6-O7 -1°; C5-C6-C8-C9 54°; hydrogen bond O4-H···O7 2.14 Å	0.88
4	C1-C2-C3-O4 173°; C2-C3-O4-H25 -173°; C2-C3-C5-C6 180°; C3-C5-C6-O7 5°; C5-C6-C8-C9 -179°; hydrogen bond O4-H···O7 2.10 Å	1.51
5	C1-C2-C3-O4 175°; C2-C3-O4-H25 68°; C2-C3-C5-C6 -62°; C3-C5-C6-O7 -23°; C5-C6-C8-C9 59°; hydrogen bond O4-H···O7 2.08 Å	2.07

Cc1cc(COc2ccccc2C[C@@H]2CN(/C=N/O)CO2)cs1:

conformer	shape	relative energy (kcal/mol)
1	C3-C4-C5-O6 -55°; C4-C5-O6-C7 -174°; C5-O6-C7-C8 -1°; C11-C12-C13-C14 91°; C12-C13-C14-C15 75°	0.00
2	C3-C4-C5-O6 74°; C4-C5-O6-C7 -172°; C5-O6-C7-C8 -3°; C11-C12-C13-C14 85°; C12-C13-C14-C15 60°	0.03
3	C3-C4-C5-O6 52°; C4-C5-O6-C7 156°; C5-O6-C7-C8 13°; C11-C12-C13-C14 -96°; C12-C13-C14-C15 -74°	1.29
4	C3-C4-C5-O6 41°; C4-C5-O6-C7 71°; C5-O6-C7-C8 4°; C11-C12-C13-C14 105°; C12-C13-C14-C15 -67°	3.26
5	C3-C4-C5-O6 -36°; C4-C5-O6-C7 -73°; C5-O6-C7-C8 1°; C11-C12-C13-C14 -89°; C12-C13-C14-C15 -72°	3.33